## Conformers, calculated (isolated molecules, atoms numbered as in the SMILES, hydrogens last, ±0.004 eV)

### O=C(CCl)c1cccc(C2CC2)c1

| conformer | shape | ΔE (eV) |
| --- | --- | --- |
| 1 | O1-C2-C3-Cl4 -110°; O1-C2-C5-C6 -178°; C8-C9-C10-C11 146° | 0.000 |
| 2 | O1-C2-C3-Cl4 110°; O1-C2-C5-C6 -1°; C8-C9-C10-C11 38° | 0.012 |
| 3 | O1-C2-C3-Cl4 -1°; O1-C2-C5-C6 180°; C8-C9-C10-C11 -146° | 0.028 |
| 4 | O1-C2-C3-Cl4 -112°; O1-C2-C5-C6 4°; C8-C9-C10-C11 127° | 0.043 |
| 5 | O1-C2-C3-Cl4 0°; O1-C2-C5-C6 0°; C8-C9-C10-C11 145° | 0.047 |

### O=C(CCl)c1cccc(CO)c1

| conformer | shape | ΔE (eV) |
| --- | --- | --- |
| 1 | O1-C2-C3-Cl4 112°; O1-C2-C5-C6 173°; C8-C9-C10-O11 48°; C9-C10-O11-H20 59° | 0.000 |
| 2 | O1-C2-C3-Cl4 113°; O1-C2-C5-C6 -7°; C8-C9-C10-O11 130°; C9-C10-O11-H20 -59° | 0.004 |
| 3 | O1-C2-C3-Cl4 111°; O1-C2-C5-C6 177°; C8-C9-C10-O11 18°; C9-C10-O11-H20 -175° | 0.028 |
| 4 | O1-C2-C3-Cl4 0°; O1-C2-C5-C6 0°; C8-C9-C10-O11 140°; C9-C10-O11-H20 -61° | 0.035 |
| 5 | O1-C2-C3-Cl4 -113°; O1-C2-C5-C6 6°; C8-C9-C10-O11 15°; C9-C10-O11-H20 -177° | 0.036 |